# Deprotonation enthalpies (calculated, gas phase, 298.15 K, from a machine-learned potential, ±0.02 eV)

## CN(CCN)C(=O)C[N+](=O)[O-]

ion formed                     atom  deprotonation enthalpy (eV)
CN(CCN)C(=O)[CH-][N+](=O)[O-]  C     14.642

## CS(=O)(=O)c1cc(C#N)oc1-c1ccccc1

ion formed                            atom  deprotonation enthalpy (eV)
[CH2-]S(=O)(=O)c1cc(C#N)oc1-c1ccccc1  C     15.221

## NCc1ccc(C2CC2)[nH]1

ion formed           atom  deprotonation enthalpy (eV)
NCc1ccc(C2CC2)[n-]1  N     15.368